# Electron affinities of radicals, calculated (gas phase, 298.15 K, ±0.5 kcal/mol)

| radical | anion | electron affinity (kcal/mol) |
| --- | --- | --- |
| [NH]CNc1c[nH]nn1 | [NH-]CNc1c[nH]nn1 | 32.1 |
| NC[N]c1c[nH]nn1 | NC[N-]c1c[nH]nn1 | 37.8 |
| [S]C1=CCC1 | [S-]C1=CCC1 | 50.4 |
| NCNC1=C[N]N=N1 | NCNc1c[n-]nn1 | 61.8 |